Geometry (calculated, isolated molecules, Å, at the energy minimum)

21
C7H11N3
C -1.756 0.219 -1.451
C 1.351 0.167 0.293
H -0.237 -2.091 2.882
N 0.843 -1.036 0.684
H 0.628 1.824 -2.360
H -1.706 -0.308 -2.406
H -1.767 2.115 -2.586
C -0.637 -0.208 -0.557
H 0.822 -0.950 3.366
H -1.959 2.282 -0.845
H 1.272 -2.951 1.293
H -2.744 0.048 -1.030
C 0.093 1.899 -1.411
C 1.380 -1.944 1.685
H 0.332 2.868 -0.976
C 0.402 0.731 -0.527
N 0.748 -1.881 2.977
N -0.387 -1.283 0.177
H 2.438 -1.714 1.785
H 2.322 0.487 0.630
C -1.437 1.726 -1.624
SMILES: NCn1cc2c(n1)CCC2